# Tautomers (calculated, isolated molecules, 298.15 K, ±0.014 eV)

tautomer A,tautomer B,ΔH (A to B) (eV),ΔG (A to B) (eV)
OC1=CCC([SiH3])N1,O=C1CCC([SiH3])N1,-1.140,-1.142
OC1=NC([SiH3])CC1,O=C1CCC([SiH3])N1,-0.448,-0.456
OC1=NCCC1,O=C1CCCN1,-0.492,-0.495
OC1=CCCN1,O=C1CCCN1,-1.162,-1.164
C=CN1CCCC=C1O,C=CN1CCCCC1=O,-0.970,-0.954
CC1C=C(O)N(C)CC1,CC1CCN(C)C(=O)C1,-1.041,-1.059